Bond dissociation enthalpies, computed (gas phase, 298.15 K, machine-learned potential, ±0.6 kcal/mol)

N=C(Cc1ccc(F)cc1)C1CCC1:

bond: radicals formed, bond dissociation enthalpy (kcal/mol)
- C-C: N=[C]C1CCC1 + [CH2]c1ccc(F)cc1, 76.8
- C-H: N=C([CH]c1ccc(F)cc1)C1CCC1 + [H], 86.4
- C-H: N=C(Cc1ccc(F)cc1)[C]1CCC1 + [H], 88.4
- N-H: [N]=C(Cc1ccc(F)cc1)C1CCC1 + [H], 90.6
- C-C: N=[C]Cc1ccc(F)cc1 + [CH]1CCC1, 91.1
- C-C: [CH2]C(=N)C1CCC1 + Fc1cc[c]cc1, 95.4
- C-H: N=C(Cc1ccc(F)cc1)C1[CH]CC1 + [H], 100.4
- C-H: N=C(Cc1ccc(F)cc1)C1C[CH]C1 + [H], 100.6
- C-H: N=C(Cc1[c]cc(F)cc1)C1CCC1 + [H], 113.3
- C-H: N=C(Cc1c[c]c(F)cc1)C1CCC1 + [H], 115.0
- C-F: N=C(Cc1cc[c]cc1)C1CCC1 + [F], 126.6

N=C(Cc1ccccc1)Oc1ccccc1:

- C-O: N=[C]Cc1ccccc1 + [O]c1ccccc1, 75.8
- C-C: N=[C]Oc1ccccc1 + [CH2]c1ccccc1, 82.0
- C-H: N=C([CH]c1ccccc1)Oc1ccccc1 + [H], 87.3
- C-O: N=C([O])Cc1ccccc1 + [c]1ccccc1, 91.9
- C-C: [CH2]C(=N)Oc1ccccc1 + [c]1ccccc1, 97.4
- N-H: [N]=C(Cc1ccccc1)Oc1ccccc1 + [H], 98.6
- C-H: N=C(Cc1ccccc1)Oc1c[c]ccc1 + [H], 112.7
- C-H: N=C(Cc1c[c]ccc1)Oc1ccccc1 + [H], 112.8
- C-H: N=C(Cc1cc[c]cc1)Oc1ccccc1 + [H], 112.8
- C-H: N=C(Cc1[c]cccc1)Oc1ccccc1 + [H], 112.9
- C-H: N=C(Cc1ccccc1)Oc1[c]cccc1 + [H], 113.1
- C-H: N=C(Cc1ccccc1)Oc1cc[c]cc1 + [H], 113.2

N=C(Cc1cccs1)C1CCC1:

- C-C: N=[C]C1CCC1 + [CH2]c1cccs1, 73.9
- C-H: N=C([CH]c1cccs1)C1CCC1 + [H], 80.5
- C-H: N=C(Cc1cccs1)[C]1CCC1 + [H], 88.4
- N-H: [N]=C(Cc1cccs1)C1CCC1 + [H], 90.8
- C-C: N=[C]Cc1cccs1 + [CH]1CCC1, 91.8
- C-C: [CH2]C(=N)C1CCC1 + [c]1cccs1, 99.6
- C-H: N=C(Cc1cccs1)C1[CH]CC1 + [H], 100.5
- C-H: N=C(Cc1cccs1)C1C[CH]C1 + [H], 100.6
- C-H: N=C(Cc1c[c]cs1)C1CCC1 + [H], 115.3
- C-H: N=C(Cc1[c]ccs1)C1CCC1 + [H], 115.3
- C-H: N=C(Cc1cc[c]s1)C1CCC1 + [H], 117.5

N=C(Cc1cccs1)c1ccco1:

- C-C: N=[C]c1ccco1 + [CH2]c1cccs1, 75.8
- C-H: N=C([CH]c1cccs1)c1ccco1 + [H], 78.7
- N-H: [N]=C(Cc1cccs1)c1ccco1 + [H], 94.1
- C-C: [CH2]C(=N)c1ccco1 + [c]1cccs1, 99.5
- C-C: N=[C]Cc1cccs1 + [c]1ccco1, 114.1
- C-H: N=C(Cc1[c]ccs1)c1ccco1 + [H], 115.2
- C-H: N=C(Cc1c[c]cs1)c1ccco1 + [H], 115.3
- C-H: N=C(Cc1cc[c]s1)c1ccco1 + [H], 117.5
- C-H: N=C(Cc1cccs1)c1[c]cco1 + [H], 119.6
- C-H: N=C(Cc1cccs1)c1cc[c]o1 + [H], 119.9
- C-H: N=C(Cc1cccs1)c1c[c]co1 + [H], 120.0